Reaction thermochemistry (computed, isolated molecules, 298.15 K, ±0.6 kcal/mol)

reaction	type	heat of reaction (kcal/mol)	ΔG (kcal/mol)
CC1CCC(F)C1=O + [H][H] (hydrogen) ⇌ CC1CCC(F)C1O	hydrogenation of the C=O bond	-18.4	-9.6
CC1CCC(F)C1=O + ClCl (chlorine) ⇌ O=C1C(F)CCC1CCl + Cl (hydrogen chloride)	chlorination of a saturated carbon	-28.2	-27.4
CC1CCC(F)C1=O + ClCl (chlorine) ⇌ CC1C(=O)C(F)CC1Cl + Cl (hydrogen chloride)	chlorination of a saturated carbon	-29.9	-29.4
CC1CCC(F)C1=O + CN (methylamine) ⇌ CN=C1C(C)CCC1F + O (water)	imine formation with methylamine	-3.0	-1.7
CC1CCC(F)C1=O + NO (hydroxylamine) ⇌ CC1CCC(F)C1=NO + O (water)	oxime formation	-12.7	-10.9
CC1CCC(F)C1=O + CO (methanol) ⇌ COC1(O)C(C)CCC1F	addition of methanol to the carbonyl group	-11.9	1.3
CC1CCC(F)C1=O + O (water) ⇌ CC1CCC(F)C1(O)O	hydration of the carbonyl group	-8.3	3.3
CC1CCC(F)C1=O + C#N (hydrogen cyanide) ⇌ CC1CCC(F)C1(O)C#N	addition of hydrogen cyanide to the carbonyl group	-14.3	-3.1
CNC(=O)CP(C)(C)=O + ClCl (chlorine) ⇌ CNC(=O)CP(C)(=O)CCl + Cl (hydrogen chloride)	chlorination of a saturated carbon	-23.9	-23.0
CNC(=O)CP(C)(C)=O + C (methane) ⇌ CNC(C)=O (N-methylacetamide) + CP(C)(C)=O (trimethylphosphine oxide)	exchange of groups with methane	5.6	3.0
CNC(=O)CP(C)(C)=O + C (methane) ⇌ CCP(C)(C)=O + CNC=O	exchange of groups with methane	12.8	10.2
CNC(=O)CP(C)(C)=O + O (water) ⇌ CN (methylamine) + CP(C)(=O)CC(=O)O	hydrolysis of the C(=O)-N bond	9.5	9.2
CNC(=O)CP(C)(C)=O + ClCl (chlorine) ⇌ CP(C)(=O)CC(=O)NCCl + Cl (hydrogen chloride)	chlorination of a saturated carbon	-30.5	-28.9